Computed enthalpies of homolysis (isolated molecules, 298.15 K, machine-learned potential, ±1.9 kJ/mol):

OCC1CN1

bond: radicals formed | enthalpy of homolysis (kJ/mol)
- O-H: [O]CC1CN1 + [H] | 447.1
- C-H: OC[C]1CN1 + [H] | 442.7
- C-H: OCC1[CH]N1 + [H] | 442.3
- N-H: OCC1C[N]1 + [H] | 401.2
- C-C: [CH2]O + [CH]1CN1 | 399.1
- C-O: [OH] + [CH2]C1CN1 | 389.8
- C-H: O[CH]C1CN1 + [H] | 386.6

CN1CCC(C(C)(C)C)C1

- C-H: [CH2]C(C)(C)C1CCN(C)C1 + [H] | 426.3
- C-H: CN1C[CH]C(C(C)(C)C)C1 + [H] | 408.0
- C-H: CN1CC[C](C(C)(C)C)C1 + [H] | 399.7
- C-H: [CH2]N1CCC(C(C)(C)C)C1 + [H] | 386.7
- C-H: CN1[CH]CC(C(C)(C)C)C1 + [H] | 381.0
- C-H: CN1[CH]C(C(C)(C)C)CC1 + [H] | 377.6
- C-C: C[C](C)C1CCN(C)C1 + [CH3] | 362.1
- C-C: CN1C[CH]CC1 + C[C](C)C | 348.8
- C-N: [CH3] + CC(C)(C)C1CC[N]C1 | 325.2